## Electron affinities of radicals (calculated, gas phase, 298.15 K, ±0.5 kcal/mol)

{"radical": "c1cc2c(s1)CC[N]C2", "anion": "c1cc2c(s1)CC[N-]C2", "electron_affinity_kcal_per_mol": 24.7}
{"radical": "CC(=O)[C]1CC(O)CO1", "anion": "CC(=O)[C-]1CC(O)CO1", "electron_affinity_kcal_per_mol": 29.4}
{"radical": "OC1CN([S])CCO1", "anion": "OC1CN([S-])CCO1", "electron_affinity_kcal_per_mol": 40.6}
{"radical": "CN(C)C1=CN=C[N]1", "anion": "CN(C)c1cnc[n-]1", "electron_affinity_kcal_per_mol": 43.6}
{"radical": "CCc1ccc([S])cn1", "anion": "CCc1ccc([S-])cn1", "electron_affinity_kcal_per_mol": 58.2}
{"radical": "CC(=O)C1CC([O])CO1", "anion": "CC(=O)C1CC([O-])CO1", "electron_affinity_kcal_per_mol": 58.8}
{"radical": "[O]C1CN(S)CCO1", "anion": "[O-]C1CN(S)CCO1", "electron_affinity_kcal_per_mol": 58.9}
{"radical": "[C]#Cc1nnsc1C#N", "anion": "[C-]#Cc1nnsc1C#N", "electron_affinity_kcal_per_mol": 95.9}